Isomers, computed (gas phase, 298.15 K)

C8H8N2 (±0.02 eV)

isomer	ΔH relative to the lowest isomer listed (eV)
C#Cc1cccc(NN)c1	2.377
CCc1ccc(C#N)cn1	0.000

C10H18N2O (±0.01 eV)

isomer	ΔH relative to the lowest isomer listed (eV)
O/N=C/[C@H]1CCC[C@@H]2CCN[C@@H]2C1	0.017
O/N=C/[C@H]1CCC[C@@H]2CCN[C@H]2C1	0.002
O/N=C/[C@H]1CCC[C@H]2CCN[C@H]2C1	0.000
O/N=C/[C@H]1CCC[C@H]2CCN[C@@H]2C1	0.016

C15H20O (±0.011 eV)

isomer	ΔH relative to the lowest isomer listed (eV)
CC(C)CC(=O)/C=C\CCc1ccccc1	0.044
CC(C)CC(=O)/C=C/CCc1ccccc1	0.000

C11H11NO5S (±0.012 eV)

isomer	ΔH relative to the lowest isomer listed (eV)
C[S@](=O)/C(O)=C\C(=O)Cc1ccc([N+](=O)[O-])cc1	0.011
C[S@](=O)/C(O)=C/C(=O)Cc1ccc([N+](=O)[O-])cc1	0.000

C12H21N5O2S (±0.013 eV)

isomer	ΔH relative to the lowest isomer listed (eV)
O=S(=O)(N[C@]12CCCCC[C@@H]1CCCC2)c1nn[nH]n1	0.020
O=S(=O)(N[C@]12CCCCC[C@H]1CCCC2)c1nn[nH]n1	0.000

C11H13NO4 (±0.03 eV)

isomer	ΔH relative to the lowest isomer listed (eV)
O=[N+]([O-])c1ccc(/C=C(\O)CCCO)cc1	3.680
CC(=O)OCNC(=O)c1cccc(CO)c1	0.000
NCCC(=O)OC(=O)COc1ccccc1	0.927